# Bonds broken and formed (computed, gas phase, 298.15 K, bond dissociation enthalpies in kJ/mol, from a machine-learned potential, ±1.9 kJ/mol)

O=CC(F)(F)F + chlorine, ClCl -> O=C(Cl)C(F)(F)F + hydrogen chloride, Cl: ΔH -147 kJ/mol
  broken: C-H in O=CC(F)(F)F 387, Cl-Cl in chlorine, ClCl 242
  formed: C-Cl in O=C(Cl)C(F)(F)F 345, H-Cl in hydrogen chloride, Cl 431

COCCN(C=O)CO + ammonia, N -> hydroxylamine, NO + COCCN(C)C=O: ΔH 186 kJ/mol
  broken: O-C in COCCN(C=O)CO 397, N-H in ammonia, N 449
  formed: O-N in hydroxylamine, NO 266, C-H in COCCN(C)C=O 394

C=C(Cl)C1CO1 + methane, C -> isopropenyloxirane, C=C(C)C1CO1 + hydrogen chloride, Cl: ΔH -19 kJ/mol
  broken: C-Cl in C=C(Cl)C1CO1 394, C-H in methane, C 438
  formed: C-C in isopropenyloxirane, C=C(C)C1CO1 420, Cl-H in hydrogen chloride, Cl 431

CC(=S)[N+](=O)[O-] + bromine, BrBr -> hydrogen bromide, Br + O=[N+]([O-])C(=S)CBr: ΔH -27 kJ/mol
  broken: H-C in CC(=S)[N+](=O)[O-] 348, Br-Br in bromine, BrBr 192
  formed: H-Br in hydrogen bromide, Br 365, C-Br in O=[N+]([O-])C(=S)CBr 202

O=C(S)CCCO + water, O -> O=C(S)CCC(O)O + hydrogen, [H][H]: ΔH 36 kJ/mol
  broken: C-H in O=C(S)CCCO 393, O-H in water, O 496
  formed: C-O in O=C(S)CCC(O)O 418, H-H in hydrogen, [H][H] 435

CC(=O)C1C=CCC1 + hydrogen chloride, Cl -> chloromethane, CCl + O=CC1C=CCC1: ΔH 63 kJ/mol
  broken: C-C in CC(=O)C1C=CCC1 353, Cl-H in hydrogen chloride, Cl 431
  formed: C-Cl in chloromethane, CCl 350, C-H in O=CC1C=CCC1 371

cyclopropylcyclopropane, C1CC1C1CC1 + methane, C -> CC1CC1C1CC1 + hydrogen, [H][H]: ΔH 45 kJ/mol
  broken: C-H in cyclopropylcyclopropane, C1CC1C1CC1 453, C-H in methane, C 438
  formed: C-C in CC1CC1C1CC1 411, H-H in hydrogen, [H][H] 435